Computed bond strengths (gas phase, 298.15 K, ±0.5 kcal/mol):

**COC(=O)CN(C)C(=O)CNC(C)=O**

bond: radicals formed, bond dissociation enthalpy (kcal/mol)
C-C: COC(=O)CN(C)[C]=O + [CH2]NC(C)=O, 82.6
C-H: COC(=O)CN(C)C(=O)[CH]NC(C)=O + [H], 85.0
C-C: CO[C]=O + [CH2]N(C)C(=O)CNC(C)=O, 85.7
C-N: [CH2]C(=O)OC + C[N]C(=O)CNC(C)=O, 87.1
C-C: COC(=O)CN(C)C(=O)CN[C]=O + [CH3], 89.1
C-O: [CH3] + CC(=O)NCC(=O)N(C)CC([O])=O, 89.6
C-H: COC(=O)[CH]N(C)C(=O)CNC(C)=O + [H], 90.6
C-N: COC(=O)C[N]C(=O)CNC(C)=O + [CH3], 91.5
C-H: [CH2]N(CC(=O)OC)C(=O)CNC(C)=O + [H], 94.3
C-N: [CH2]C(=O)N(C)CC(=O)OC + CC([NH])=O, 94.8
C-N: C[N]CC(=O)OC + CC(=O)NC[C]=O, 96.9
C-N: COC(=O)CN(C)C(=O)C[NH] + C[C]=O, 97.8
C-H: [CH2]C(=O)NCC(=O)N(C)CC(=O)OC + [H], 98.4
C-H: [CH2]OC(=O)CN(C)C(=O)CNC(C)=O + [H], 99.9
C-O: C[O] + CC(=O)NCC(=O)N(C)C[C]=O, 100.8
N-H: COC(=O)CN(C)C(=O)C[N]C(C)=O + [H], 109.6

**COC(=O)CN(C)C(=O)CO**

C-H: COC(=O)CN(C)C(=O)[CH]O + [H], 85.2
C-C: CO[C]=O + [CH2]N(C)C(=O)CO, 85.7
C-C: COC(=O)CN(C)[C]=O + [CH2]O, 86.0
C-N: [CH2]C(=O)OC + C[N]C(=O)CO, 87.1
C-O: [CH3] + CN(CC([O])=O)C(=O)CO, 89.7
C-N: COC(=O)C[N]C(=O)CO + [CH3], 91.4
C-H: COC(=O)[CH]N(C)C(=O)CO + [H], 91.6
C-O: [CH2]C(=O)N(C)CC(=O)OC + [OH], 93.4
C-H: [CH2]N(CC(=O)OC)C(=O)CO + [H], 95.1
C-N: C[N]CC(=O)OC + O=[C]CO, 96.7
C-H: [CH2]OC(=O)CN(C)C(=O)CO + [H], 100.0
C-O: C[O] + CN(C[C]=O)C(=O)CO, 100.9
O-H: COC(=O)CN(C)C(=O)C[O] + [H], 109.6

**COC(=O)CN(C)C(=O)C[N+](=O)[O-]**

C-N: [CH2]C(=O)N(C)CC(=O)OC + O=[N+][O-], 53.3
C-C: COC(=O)CN(C)[C]=O + [CH2][N+](=O)[O-], 82.3
C-C: CO[C]=O + [CH2]N(C)C(=O)C[N+](=O)[O-], 85.6
C-N: [CH2]C(=O)OC + C[N]C(=O)C[N+](=O)[O-], 85.9
C-H: COC(=O)[CH]N(C)C(=O)C[N+](=O)[O-] + [H], 88.3
C-N: COC(=O)C[N]C(=O)C[N+](=O)[O-] + [CH3], 90.1
C-O: [CH3] + CN(CC([O])=O)C(=O)C[N+](=O)[O-], 90.1
C-H: [CH2]N(CC(=O)OC)C(=O)C[N+](=O)[O-] + [H], 94.3
C-N: C[N]CC(=O)OC + O=[C]C[N+](=O)[O-], 94.5
C-H: COC(=O)CN(C)C(=O)[CH][N+](=O)[O-] + [H], 99.2
C-H: [CH2]OC(=O)CN(C)C(=O)C[N+](=O)[O-] + [H], 100.1
C-O: C[O] + CN(C[C]=O)C(=O)C[N+](=O)[O-], 101.5

**COC(=O)CN(C)C(=O)Cc1ccccc1**

C-C: COC(=O)CN(C)[C]=O + [CH2]c1ccccc1, 75.1
C-N: [CH2]C(=O)OC + C[N]C(=O)Cc1ccccc1, 85.8
C-C: CO[C]=O + [CH2]N(C)C(=O)Cc1ccccc1, 85.9
C-H: COC(=O)[CH]N(C)C(=O)Cc1ccccc1 + [H], 87.4
C-H: COC(=O)CN(C)C(=O)[CH]c1ccccc1 + [H], 87.7
C-O: [CH3] + CN(CC([O])=O)C(=O)Cc1ccccc1, 88.8
C-N: COC(=O)C[N]C(=O)Cc1ccccc1 + [CH3], 90.3
C-H: [CH2]N(CC(=O)OC)C(=O)Cc1ccccc1 + [H], 94.3
C-N: C[N]CC(=O)OC + O=[C]Cc1ccccc1, 94.4
C-H: [CH2]OC(=O)CN(C)C(=O)Cc1ccccc1 + [H], 99.8
C-C: [CH2]C(=O)N(C)CC(=O)OC + [c]1ccccc1, 100.1
C-O: C[O] + CN(C[C]=O)C(=O)Cc1ccccc1, 100.5
C-H: COC(=O)CN(C)C(=O)Cc1[c]cccc1 + [H], 112.5
C-H: COC(=O)CN(C)C(=O)Cc1c[c]ccc1 + [H], 112.6
C-H: COC(=O)CN(C)C(=O)Cc1cc[c]cc1 + [H], 112.8

**COCC(=O)N(C)CBr**

C-Br: [CH2]N(C)C(=O)COC + [Br], 65.7
C-O: C[O] + [CH2]C(=O)N(C)CBr, 80.8
C-C: [CH2]OC + CN([C]=O)CBr, 82.5
C-O: [CH3] + CN(CBr)C(=O)C[O], 84.1
C-H: CO[CH]C(=O)N(C)CBr + [H], 89.3
C-N: C[N]C(=O)COC + [CH2]Br, 92.2
C-N: COC[C]=O + C[N]CBr, 92.4
C-N: COCC(=O)[N]CBr + [CH3], 92.7
C-H: [CH2]N(CBr)C(=O)COC + [H], 95.7
C-H: COCC(=O)N(C)[CH]Br + [H], 96.9
C-H: [CH2]OCC(=O)N(C)CBr + [H], 97.2

**COCC(=O)N(C)CC(C)(C)C**

C-C: [CH2]N(C)C(=O)COC + C[C](C)C, 79.5
C-C: [CH2]OC + CN([C]=O)CC(C)(C)C, 80.2
C-O: C[O] + [CH2]C(=O)N(C)CC(C)(C)C, 80.4
C-O: [CH3] + CN(CC(C)(C)C)C(=O)C[O], 83.7
C-C: COCC(=O)N(C)C[C](C)C + [CH3], 86.7
C-N: COCC(=O)[N]CC(C)(C)C + [CH3], 87.7
C-N: COC[C]=O + C[N]CC(C)(C)C, 89.2
C-H: CO[CH]C(=O)N(C)CC(C)(C)C + [H], 89.6
C-N: C[N]C(=O)COC + [CH2]C(C)(C)C, 90.5
C-H: [CH2]N(CC(C)(C)C)C(=O)COC + [H], 92.7
C-H: [CH2]OCC(=O)N(C)CC(C)(C)C + [H], 96.8
C-H: COCC(=O)N(C)[CH]C(C)(C)C + [H], 97.1
C-H: [CH2]C(C)(C)CN(C)C(=O)COC + [H], 101.9

**COCC(=O)N(C)CC(C)C**

C-C: [CH2]OC + CC(C)CN(C)[C]=O, 80.0
C-O: C[O] + [CH2]C(=O)N(C)CC(C)C, 80.5
C-C: [CH2]N(C)C(=O)COC + C[CH]C, 81.1
C-O: [CH3] + CC(C)CN(C)C(=O)C[O], 83.5
C-C: C[CH]CN(C)C(=O)COC + [CH3], 88.5
C-N: COCC(=O)[N]CC(C)C + [CH3], 88.8
C-H: CO[CH]C(=O)N(C)CC(C)C + [H], 89.5
C-N: COC[C]=O + C[N]CC(C)C, 90.1
C-N: C[N]C(=O)COC + [CH2]C(C)C, 90.7
C-H: [CH2]N(CC(C)C)C(=O)COC + [H], 92.4
C-H: COCC(=O)N(C)[CH]C(C)C + [H], 94.8
C-H: COCC(=O)N(C)C[C](C)C + [H], 96.8
C-H: [CH2]OCC(=O)N(C)CC(C)C + [H], 96.8
C-H: [CH2]C(C)CN(C)C(=O)COC + [H], 102.1

**COCC(=O)N(C)CC(F)(F)F**

C-O: C[O] + [CH2]C(=O)N(C)CC(F)(F)F, 80.8
C-C: [CH2]OC + CN([C]=O)CC(F)(F)F, 81.8
C-O: [CH3] + CN(CC(F)(F)F)C(=O)C[O], 84.0
C-H: CO[CH]C(=O)N(C)CC(F)(F)F + [H], 89.9
C-N: COC[C]=O + C[N]CC(F)(F)F, 90.5
C-N: COCC(=O)[N]CC(F)(F)F + [CH3], 90.8
C-N: C[N]C(=O)COC + [CH2]C(F)(F)F, 91.0
C-C: [CH2]N(C)C(=O)COC + F[C](F)F, 91.7
C-H: [CH2]N(CC(F)(F)F)C(=O)COC + [H], 95.5
C-H: COCC(=O)N(C)[CH]C(F)(F)F + [H], 96.4
C-H: [CH2]OCC(=O)N(C)CC(F)(F)F + [H], 97.0
C-F: COCC(=O)N(C)C[C](F)F + [F], 127.3